## Computed isomers (isolated molecules, 298.15 K)

### C9H9N (±0.2 kcal/mol)

| isomer | ΔH relative to the lowest isomer listed (kcal/mol) |
| --- | --- |
| N#CC[C@H]1[C@H]2C=CC=C[C@H]21 | 0.0 |
| N#CC[C@@H]1[C@H]2C=CC=C[C@H]21 | 0.5 |

### C9H17N (±0.5 kcal/mol)

| isomer | ΔH relative to the lowest isomer listed (kcal/mol) |
| --- | --- |
| CC(C)(C)CC(C)(C)C#N | 0.0 |
| C1CC[C@H]2CCN[C@H]2CC1 | 3.8 |
| CN(C)[C@H]1CC[C@H]2CC[C@H]21 | 27.6 |

### C12H15N5OS2 (±0.9 kcal/mol)

| isomer | ΔH relative to the lowest isomer listed (kcal/mol) |
| --- | --- |
| N#Cc1nnc(NC[C@H]2[C@H]3CSC[C@]34COCN[C@H]24)s1 | 35.4 |
| N#Cc1cc2c(cc1CN)CS[C@](S)(/C=N/O)C2(N)N | 22.5 |
| CSc1c(NC(=O)C2CCCCC2)nnc2nsnc12 | 0.0 |

### C5H6N2O3 (±0.5 kcal/mol)

| isomer | ΔH relative to the lowest isomer listed (kcal/mol) |
| --- | --- |
| O=C(CCO)c1cnno1 | 32.8 |
| Nc1ccoc1O/C=N\O | 51.4 |
| COC(=O)c1nnc(C)o1 | 0.0 |
| CC(=O)Oc1nc(C)no1 | 2.1 |
| O=C(O)N(O)c1cc[nH]c1 | 12.0 |
| CCOc1onnc1C=O | 39.4 |

### C14H20N4 (±0.8 kcal/mol)

| isomer | ΔH relative to the lowest isomer listed (kcal/mol) |
| --- | --- |
| CNc1ccc2c(NC)nc(C(C)(C)C)cc2n1 | 0.0 |
| C#C[C@H]([C@@H]1CC[C@H](C=C)CC[C@H]1N)n1ccnn1 | 97.5 |
| CN(C)c1ccnc2ncc(CC(C)(C)C)nc12 | 21.0 |

### C14H22 (±0.6 kcal/mol)

| isomer | ΔH relative to the lowest isomer listed (kcal/mol) |
| --- | --- |
| CC(C)(C)c1cccc(C(C)(C)C)c1 | 0.0 |
| CC(C)(C)[C@@H]1C=C[C@H](C2CCC2)C=C1 | 42.5 |
| C=C[C@H](C[C@@H](C=C)C1CC1)C1CCC1 | 74.8 |
| CC(C)(C)CCCCc1ccccc1 | 3.0 |